Geometry and vibrations, calculated (gas phase, Å, at the energy minimum)

NC(=O)[C@@H]1CC[C@@](C=O)(C[C@@H](O)NO)SC1, C9H16N2O4S

Harmonic vibrations (cm^-1): 19, 36, 45, 63, 102, 103, 115, 151, 173, 183, 192, 214, 230, 264, 304, 310, 332, 335, 361, 365, 415, 425, 484, 523, 531, 575, 599, 608, 629, 654, 716, 805, 814, 854, 861, 891, 910, 933, 951, 985, 1015, 1028, 1051, 1080, 1088, 1104, 1120, 1133, 1142, 1186, 1195, 1218, 1245, 1280, 1294, 1298, 1316, 1331, 1352, 1354, 1374, 1382, 1401, 1411, 1428, 1453, 1470, 1475, 1484, 1500, 1505, 1626, 1766, 1788, 2920, 3015, 3026, 3030, 3050, 3063, 3066, 3067, 3099, 3107, 3129, 3466, 3610, 3753, 3822, 3840
Zero-point energy: 688 kJ/mol
Entropy at 298.15 K (vibrations below 60 cm^-1 counted as 60): 561.9 J/(mol K)
Rotational constants (GHz): 1.250, 0.221, 0.214

32
NC(=O)[C@@H]1CC[C@@](C=O)(C[C@@H](O)NO)SC1
N -3.08 2.88 2.49
C -1.95 2.15 2.64
O -1.26 2.23 3.64
C -1.59 1.26 1.47
C -1.02 -0.07 1.97
C -0.68 -1.02 0.83
C 0.38 -0.50 -0.15
C 1.69 -0.40 0.62
O 2.22 0.62 0.97
C 0.51 -1.53 -1.29
C 1.56 -1.18 -2.33
O 2.81 -1.23 -1.69
N 1.45 -2.12 -3.43
O 2.52 -1.80 -4.33
S -0.13 1.07 -0.88
C -0.56 2.00 0.61
H -3.34 3.53 3.21
H -3.66 2.80 1.67
H -2.48 1.07 0.86
H -0.14 0.15 2.58
H -1.75 -0.54 2.63
H -1.58 -1.26 0.26
H -0.32 -1.97 1.26
H 2.10 -1.39 0.92
H 0.77 -2.50 -0.85
H -0.46 -1.63 -1.78
H 1.39 -0.19 -2.75
H 3.47 -0.94 -2.32
H 1.71 -3.03 -3.07
H 2.05 -1.61 -5.15
H 0.34 2.20 1.18
H -0.97 2.94 0.24

NC(=O)[C@@H]1CC[C@](C=O)(C[C@H](O)NO)SC1, C9H16N2O4S

Harmonic vibrations (cm^-1): 27, 39, 53, 62, 91, 118, 151, 165, 183, 199, 206, 212, 257, 279, 288, 333, 338, 343, 381, 386, 399, 467, 475, 485, 523, 560, 590, 604, 634, 702, 719, 790, 802, 843, 856, 878, 901, 930, 977, 989, 1018, 1029, 1040, 1071, 1090, 1100, 1116, 1151, 1170, 1182, 1207, 1244, 1254, 1273, 1291, 1314, 1317, 1327, 1349, 1357, 1378, 1395, 1401, 1404, 1414, 1454, 1475, 1478, 1482, 1507, 1519, 1626, 1753, 1778, 2920, 3030, 3039, 3040, 3051, 3054, 3056, 3080, 3105, 3107, 3125, 3464, 3612, 3754, 3800, 3838
Zero-point energy: 689 kJ/mol
Entropy at 298.15 K (vibrations below 60 cm^-1 counted as 60): 556.2 J/(mol K)
Rotational constants (GHz): 0.682, 0.290, 0.238

32
NC(=O)[C@@H]1CC[C@](C=O)(C[C@H](O)NO)SC1
N 1.59 1.48 -3.28
C 0.51 2.18 -2.84
O -0.13 2.91 -3.58
C 0.11 1.99 -1.38
C 1.01 1.08 -0.56
C 0.58 1.00 0.90
C -0.81 0.42 1.11
C -1.22 0.51 2.57
O -0.47 0.79 3.47
C -0.98 -1.05 0.69
C 0.04 -2.00 1.29
O 1.20 -1.99 0.47
N -0.55 -3.31 1.38
O 0.50 -4.21 1.79
S -2.07 1.45 0.26
C -1.34 1.49 -1.39
H 1.87 1.61 -4.24
H 2.13 0.89 -2.68
H 0.11 2.99 -0.95
H 2.03 1.46 -0.58
H 1.03 0.07 -0.98
H 0.60 1.99 1.36
H 1.30 0.39 1.46
H -2.28 0.26 2.77
H -1.98 -1.37 0.99
H -0.92 -1.14 -0.40
H 0.31 -1.71 2.31
H 1.79 -2.65 0.83
H -0.77 -3.62 0.44
H 0.16 -4.58 2.60
H -1.96 2.17 -1.96
H -1.40 0.50 -1.85

C/C=C/C(=O)CN, C5H9NO

Harmonic vibrations (cm^-1): 56, 87, 143, 161, 202, 212, 286, 371, 419, 537, 710, 782, 880, 921, 933, 963, 998, 1077, 1079, 1149, 1170, 1177, 1318, 1332, 1389, 1395, 1417, 1463, 1489, 1495, 1679, 1694, 1760, 3030, 3037, 3069, 3100, 3127, 3156, 3162, 3505, 3579
Zero-point energy: 356 kJ/mol
Entropy at 298.15 K (vibrations below 60 cm^-1 counted as 60): 379.6 J/(mol K)
Rotational constants (GHz): 8.749, 1.170, 1.051

16
C/C=C/C(=O)CN
C -1.76 2.32 0.88
C -1.06 1.35 -0.02
C -0.26 0.37 0.39
C 0.39 -0.55 -0.58
O 0.23 -0.46 -1.78
C 1.28 -1.62 0.03
N 1.91 -2.52 -0.91
H -1.45 3.34 0.65
H -2.84 2.27 0.73
H -1.54 2.12 1.93
H -1.21 1.46 -1.09
H -0.07 0.21 1.44
H 2.04 -1.12 0.63
H 0.67 -2.20 0.73
H 1.20 -2.97 -1.48
H 2.47 -1.98 -1.56